Deprotonation enthalpies of CSC=CN(C)CCC#N, calculated (gas phase, 298.15 K, ±0.02 eV)

ion formed	atom	deprotonation enthalpy (eV)
CSC=CN(C)C[CH-]C#N	C	15.577